Calculated bonds broken and formed (gas phase, 298.15 K, bond dissociation enthalpies in kJ/mol, ±3 kJ/mol)

NCNC(=O)NCC(=O)O + S -> NS + CNC(=O)NCC(=O)O; broken N-C in NCNC(=O)NCC(=O)O 348, S-H in S 380; formed N-S in NS 279, C-H in CNC(=O)NCC(=O)O 393; ΔH 728 - 672 = 56 kJ/mol

NNC(=O)NOc1ccccc1 + S -> O=C(NS)NOc1ccccc1 + N; broken N-N in NNC(=O)NOc1ccccc1 321, S-H in S 380; formed N-S in O=C(NS)NOc1ccccc1 303, N-H in N 449; ΔH 701 - 752 = -51 kJ/mol

Nc1ccc(NC(=O)NCc2ccccc2)cc1 + [H][H] -> CNC(=O)Nc1ccc(N)cc1 + c1ccccc1; broken C-C in Nc1ccc(NC(=O)NCc2ccccc2)cc1 400, H-H in [H][H] 435; formed C-H in CNC(=O)Nc1ccc(N)cc1 392, C-H in c1ccccc1 471; ΔH 835 - 863 = -28 kJ/mol

Nc1ccc(NC(=O)NOc2ccccc2)cc1 + CCl -> C + Nc1ccc(NC(=O)NOc2ccccc2)c(Cl)c1; broken H-C in Nc1ccc(NC(=O)NOc2ccccc2)cc1 473, C-Cl in CCl 350; formed H-C in C 438, C-Cl in Nc1ccc(NC(=O)NOc2ccccc2)c(Cl)c1 411; ΔH 823 - 849 = -26 kJ/mol